## Calculated geometry and vibrations (gas phase, Å, at the energy minimum)

### C=C/C=C\C=C\[N+](=O)[O-], C6H7NO2

16
C=C/C=C\C=C\[N+](=O)[O-]
C -2.329 1.206 2.124
C -1.478 0.719 1.212
C -0.064 0.557 1.487
C 0.871 0.071 0.642
C 0.610 -0.374 -0.707
C 1.578 -0.841 -1.500
N 1.281 -1.276 -2.850
O 2.236 -1.689 -3.500
O 0.130 -1.210 -3.260
H -3.381 1.318 1.909
H -1.985 1.500 3.107
H -1.855 0.434 0.239
H 0.260 0.859 2.476
H 1.894 0.005 0.988
H -0.391 -0.338 -1.112
H 2.622 -0.942 -1.255

Vibrational wavenumbers, cm⁻¹: 47, 87, 116, 156, 191, 231, 326, 388, 390, 535, 649, 673, 729, 758, 824, 867, 929, 941, 970, 993, 1005, 1027, 1085, 1196, 1246, 1274, 1303, 1344, 1384, 1407, 1480, 1577, 1616, 1674, 1682, 3151, 3158, 3180, 3182, 3212, 3250, 3251
Zero-point energy: 3.316 eV
Entropy at 298.15 K (vibrations below 60 cm^-1 counted as 60): 395.0 J/(mol K)
Rotational constants (GHz): 5.345, 0.607, 0.545

### C=C/C=C\C=C\c1ccc(N)cc1, C12H13N

26
C=C/C=C\C=C\c1ccc(N)cc1
C -3.719 1.779 3.648
C -2.938 1.197 2.728
C -3.366 0.065 1.930
C -2.637 -0.561 0.979
C -1.297 -0.222 0.561
C -0.653 -0.907 -0.405
C 0.689 -0.658 -0.918
C 1.530 0.349 -0.427
C 2.794 0.552 -0.953
C 3.270 -0.247 -1.998
N 4.565 -0.076 -2.487
C 2.446 -1.257 -2.492
C 1.181 -1.452 -1.958
H -4.723 1.420 3.834
H -3.374 2.620 4.231
H -1.939 1.585 2.571
H -4.366 -0.302 2.129
H -3.091 -1.401 0.466
H -0.808 0.616 1.041
H -1.177 -1.739 -0.866
H 1.197 0.987 0.381
H 3.425 1.334 -0.551
H 4.699 -0.399 -3.431
H 4.940 0.849 -2.359
H 2.799 -1.892 -3.295
H 0.554 -2.239 -2.358

Vibrational wavenumbers, cm⁻¹: 23, 60, 78, 101, 160, 173, 192, 276, 285, 320, 333, 387, 409, 431, 449, 520, 559, 616, 650, 662, 672, 733, 809, 813, 825, 838, 869, 876, 918, 928, 949, 962, 970, 1000, 1022, 1030, 1075, 1092, 1146, 1190, 1198, 1237, 1267, 1291, 1311, 1318, 1343, 1350, 1360, 1404, 1466, 1484, 1556, 1612, 1628, 1654, 1667, 1672, 1677, 3136, 3146, 3148, 3167, 3168, 3168, 3171, 3183, 3185, 3195, 3244, 3569, 3672
Zero-point energy: 5.892 eV
Entropy at 298.15 K (vibrations below 60 cm^-1 counted as 60): 465.8 J/(mol K)
Rotational constants (GHz): 2.635, 0.265, 0.241

### C=C/C=C/C=C/c1ccc([N+](=O)[O-])cc1, C12H11NO2

26
C=C/C=C/C=C/c1ccc([N+](=O)[O-])cc1
C 0.681 0.714 -5.998
C 1.174 0.275 -4.832
C 0.477 0.404 -3.570
C 0.969 -0.043 -2.397
C 0.270 0.083 -1.142
C 0.766 -0.372 0.025
C 0.122 -0.288 1.333
C 0.789 -0.818 2.444
C 0.231 -0.773 3.712
C -1.015 -0.187 3.863
N -1.619 -0.135 5.197
O -0.984 -0.611 6.126
O -2.722 0.382 5.299
C -1.711 0.350 2.788
C -1.139 0.296 1.530
H -0.286 1.196 -6.048
H 1.229 0.599 -6.920
H 2.145 -0.207 -4.807
H -0.493 0.889 -3.587
H 1.939 -0.529 -2.380
H -0.697 0.571 -1.174
H 1.737 -0.854 0.013
H 1.761 -1.271 2.308
H 0.739 -1.179 4.572
H -2.680 0.794 2.950
H -1.681 0.712 0.693

Vibrational wavenumbers, cm⁻¹: 15, 50, 53, 65, 80, 154, 154, 223, 227, 257, 279, 355, 356, 412, 416, 504, 506, 531, 562, 641, 653, 683, 698, 762, 835, 837, 844, 876, 878, 901, 924, 949, 964, 983, 994, 998, 1031, 1035, 1123, 1134, 1159, 1189, 1202, 1239, 1253, 1310, 1325, 1325, 1329, 1345, 1362, 1384, 1441, 1461, 1534, 1580, 1627, 1642, 1649, 1674, 1680, 3142, 3146, 3148, 3150, 3160, 3161, 3188, 3204, 3236, 3236, 3246
Zero-point energy: 5.497 eV
Entropy at 298.15 K (vibrations below 60 cm^-1 counted as 60): 497.3 J/(mol K)
Rotational constants (GHz): 2.932, 0.166, 0.157

### C=C/C=C/C=C\c1ccc([N+](=O)[O-])cc1, C12H11NO2

26
C=C/C=C/C=C\c1ccc([N+](=O)[O-])cc1
C -4.276 -0.399 3.161
C -3.289 -0.376 2.254
C -1.890 -0.257 2.603
C -0.892 -0.226 1.697
C 0.501 -0.142 2.078
C 1.566 -0.042 1.258
C 1.548 0.092 -0.204
C 2.518 -0.580 -0.959
C 2.545 -0.486 -2.341
C 1.596 0.308 -2.967
N 1.619 0.421 -4.429
O 2.479 -0.206 -5.032
O 0.777 1.133 -4.957
C 0.638 1.013 -2.256
C 0.622 0.902 -0.873
H -5.310 -0.491 2.868
H -4.060 -0.326 4.219
H -3.528 -0.450 1.199
H -1.648 -0.189 3.659
H -1.139 -0.299 0.645
H 0.700 -0.216 3.141
H 2.551 -0.095 1.706
H 3.251 -1.193 -0.452
H 3.279 -1.009 -2.933
H -0.064 1.639 -2.782
H -0.096 1.474 -0.303

Vibrational wavenumbers, cm⁻¹: 28, 40, 59, 86, 107, 138, 174, 200, 243, 276, 304, 337, 414, 423, 439, 491, 521, 536, 599, 637, 657, 694, 724, 755, 785, 817, 854, 870, 884, 896, 926, 964, 966, 989, 998, 1003, 1034, 1038, 1094, 1122, 1134, 1189, 1199, 1217, 1249, 1289, 1318, 1326, 1335, 1343, 1384, 1426, 1437, 1468, 1533, 1580, 1618, 1645, 1648, 1670, 1677, 3142, 3149, 3149, 3160, 3168, 3172, 3190, 3203, 3234, 3235, 3247
Zero-point energy: 5.508 eV
Entropy at 298.15 K (vibrations below 60 cm^-1 counted as 60): 491.4 J/(mol K)
Rotational constants (GHz): 1.290, 0.230, 0.202